Proton affinities of CNC(=NO)c1ccc(S(N)(=O)=O)c(P(C)C)c1, computed (gas phase, 298.15 K, ±0.03 eV)

ion formed: atom, proton affinity (eV)
CNC(=[NH+]O)c1ccc(S(N)(=O)=O)c(P(C)C)c1: N, 9.759
CNC(=N[OH2+])c1ccc(S(N)(=O)=O)c(P(C)C)c1: O, 8.174